Electron affinities of radicals (calculated, gas phase, 298.15 K, ±0.02 eV)

| radical | anion | electron affinity (eV) |
| --- | --- | --- |
| CCc1cccc(C=CCC[NH])c1 | CCc1cccc(C=CCC[NH-])c1 | 1.123 |
| CCc1cccc(C=C[CH]C(=O)OC)c1 | CCc1cccc(C=C[CH-]C(=O)OC)c1 | 1.910 |
| CCc1cccc(C=C[CH]C=O)c1 | CCc1cccc(C=C[CH-]C=O)c1 | 2.029 |